Vibrations, calculated (isolated molecules, harmonic):

C/C=C/N[N+](=O)[O-], C3H6N2O2:

Harmonic vibrations (cm^-1): 60, 98, 148, 198, 301, 370, 411, 552, 626, 763, 776, 798, 953, 972, 1022, 1068, 1141, 1214, 1302, 1318, 1366, 1418, 1445, 1489, 1506, 1658, 1734, 3038, 3101, 3126, 3151, 3240, 3613
Zero-point energy: 62.9 kcal/mol
Entropy at 298.15 K (vibrations below 60 cm^-1 counted as 60): 359.3 J/(mol K)
Rotational constants (GHz): 9.331, 1.226, 1.105

C/C=C/ON=O, C3H5NO2:

Harmonic vibrations (cm^-1): 76, 161, 169, 206, 314, 385, 416, 673, 798, 806, 951, 956, 1068, 1126, 1185, 1310, 1332, 1425, 1490, 1506, 1705, 1754, 3038, 3101, 3123, 3180, 3194
Zero-point energy: 50.7 kcal/mol
Entropy at 298.15 K (vibrations below 60 cm^-1 counted as 60): 339.2 J/(mol K)
Rotational constants (GHz): 28.418, 1.408, 1.352

C/C=C\OS(C)(=O)=O, C4H8O3S:

Harmonic vibrations (cm^-1): 32, 76, 130, 164, 209, 249, 310, 328, 433, 452, 523, 533, 613, 760, 782, 861, 943, 953, 988, 991, 1035, 1067, 1146, 1220, 1268, 1364, 1392, 1427, 1438, 1465, 1469, 1497, 1500, 1726, 3045, 3069, 3105, 3146, 3174, 3184, 3186, 3232
Zero-point energy: 77.9 kcal/mol
Entropy at 298.15 K (vibrations below 60 cm^-1 counted as 60): 395.3 J/(mol K)
Rotational constants (GHz): 3.566, 1.069, 1.021